Relaxed molecules: calculated positions (Å); atoms in no particular order

H1: at (1.074, -0.155, 0.253)
H2: at (1.456, 3.058, -1.657)
C3: at (-1.109, -1.773, 0.723)
H4: at (2.359, 1.759, -0.882)
C5: at (0.187, 0.106, -0.330)
H6: at (1.491, 1.453, -2.382)
C7: at (0.214, 1.596, -0.642)
H8: at (-1.961, -0.058, -0.152)
Br9: at (-2.715, -2.291, 1.657)
H10: at (-1.035, -2.399, -0.158)
H11: at (-0.687, 1.863, -1.200)
O12: at (0.731, -3.111, 1.188)
C13: at (1.449, 1.992, -1.437)
H14: at (-1.141, 0.247, 1.378)
H15: at (0.245, -0.462, -1.263)
N16: at (0.062, -2.170, 1.586)
O17: at (0.271, -1.518, 2.592)
C18: at (-1.071, -0.293, 0.434)
H19: at (0.178, 2.157, 0.293)

Bonds of each atom but hydrogen, with their lengths:
C3: Br9 1.929, H10 1.083, N16 1.508, C18 1.508
C5: H1 1.093, C7 1.523, H15 1.094, C18 1.525
C7: C5 1.523, H11 1.093, C13 1.521, H19 1.091
Br9: C3 1.929
O12: N16 1.221
C13: H2 1.088, H4 1.091, H6 1.089, C7 1.521
N16: C3 1.508, O12 1.221, O17 1.217
O17: N16 1.217
C18: C3 1.508, C5 1.525, H8 1.091, H14 1.090

Double bond: O12=N16

SMILES: CCCC[C@H](Br)[N+](=O)[O-]

Atoms in the order of the SMILES: C13, C7, C5, C18, C3, Br9, N16, O12, O17

H1: at (-0.730, -1.294, -1.297)
H2: at (0.603, 2.331, -0.916)
H3: at (-1.403, 2.978, 0.877)
H4: at (0.523, -2.887, -2.826)
H5: at (0.097, 2.362, 1.521)
H6: at (-0.552, 2.490, 4.002)
C7: at (1.451, -2.395, -2.524)
H8: at (1.063, -2.650, 0.905)
C9: at (-1.582, 2.447, 3.650)
C10: at (0.212, -0.807, -1.017)
H11: at (2.253, -3.129, -2.588)
H12: at (-0.020, 0.265, -2.917)
H13: at (1.660, -1.604, -3.243)
C14: at (0.427, 0.414, -1.936)
H15: at (-1.842, 0.716, -0.156)
H16: at (0.138, -3.490, -0.339)
C17: at (1.320, -1.851, -1.105)
H18: at (1.878, -3.745, -0.211)
C19: at (-1.664, 1.572, 2.426)
H20: at (1.498, 0.565, -2.094)
H21: at (0.988, 0.124, 0.769)
H22: at (2.259, -1.352, -0.838)
O23: at (-2.309, 0.546, 2.418)
H24: at (-2.220, 2.049, 4.434)
H25: at (-1.882, 3.466, 3.406)
C26: at (1.089, -2.997, -0.127)
C27: at (0.014, -0.183, 0.365)
C28: at (-0.907, 2.056, 1.207)
C29: at (-0.830, 1.054, 0.074)
H30: at (-0.459, -0.849, 1.083)
H31: at (-0.898, 2.174, -1.806)
C32: at (-0.182, 1.626, -1.196)

Bonds of each atom but hydrogen, with their lengths:
C7: H4 1.093, H11 1.089, H13 1.089, C17 1.525
C9: H6 1.089, C19 1.507, H24 1.086, H25 1.090
C10: H1 1.097, C14 1.543, C17 1.525, C27 1.529
C14: C10 1.543, H12 1.088, H20 1.093, C32 1.545
C17: C7 1.525, C10 1.525, H22 1.096, C26 1.524
C19: C9 1.507, O23 1.212, C28 1.514
O23: C19 1.212
C26: H8 1.089, H16 1.092, C17 1.524, H18 1.090
C27: C10 1.529, H21 1.098, C29 1.526, H30 1.088
C28: H3 1.098, H5 1.096, C19 1.514, C29 1.514
C29: H15 1.091, C27 1.526, C28 1.514, C32 1.536
C32: H2 1.092, C14 1.545, C29 1.536, H31 1.089

Double bond: C19=O23

SMILES: CC(=O)C[C@H]1CC[C@@H](C(C)C)C1

Atoms in the order of the SMILES: C9, C19, O23, C28, C29, C32, C14, C10, C17, C7, C26, C27

H1: at (-1.307, -0.332, -1.970)
H2: at (0.275, -2.036, 0.713)
C3: at (-1.936, 2.101, -1.415)
C4: at (0.872, -1.326, 0.161)
C5: at (-1.924, 2.774, 1.281)
H6: at (3.246, -3.929, -0.411)
C7: at (0.339, -0.415, -0.660)
H8: at (0.994, 0.269, -1.189)
H9: at (4.436, -4.297, 0.869)
O10: at (1.794, -3.492, 1.945)
C11: at (-1.540, 1.500, 0.883)
O12: at (-1.816, -1.244, -0.183)
C13: at (-2.315, 3.380, -1.017)
H14: at (4.619, -2.806, -0.106)
H15: at (-1.946, 1.835, -2.464)
H16: at (-1.237, 0.763, 1.614)
C17: at (-2.310, 3.716, 0.331)
H18: at (-2.754, -1.040, -0.218)
H19: at (-2.608, 4.707, 0.643)
C20: at (-1.547, 1.157, -0.470)
H21: at (-1.919, 3.034, 2.330)
C22: at (2.330, -1.376, 0.318)
S23: at (2.930, -2.622, 1.558)
O24: at (3.152, -0.684, -0.230)
C25: at (3.915, -3.508, 0.336)
C26: at (-1.125, -0.235, -0.892)
H27: at (-2.618, 4.108, -1.757)

Bonds of each atom but hydrogen, with their lengths:
C3: C13 1.392, H15 1.082, C20 1.391
C4: H2 1.079, C7 1.337, C22 1.467
C5: C11 1.389, C17 1.392, H21 1.081
C7: C4 1.337, H8 1.085, C26 1.493
O10: S23 1.482
C11: C5 1.389, H16 1.081, C20 1.396
O12: H18 0.961, C26 1.414
C13: C3 1.392, C17 1.389, H27 1.081
C17: C5 1.392, C13 1.389, H19 1.081
C20: C3 1.391, C11 1.396, C26 1.515
C22: C4 1.467, S23 1.857, O24 1.206
S23: O10 1.482, C22 1.857, C25 1.802
O24: C22 1.206
C25: H6 1.088, H9 1.085, H14 1.088, S23 1.802
C26: H1 1.098, C7 1.493, O12 1.414, C20 1.515

Double bonds: C4=C7, O10=S23, C22=O24
Aromatic bonds: C3:C13, C3:C20, C5:C11, C5:C17, C11:C20, C13:C17

SMILES: C[S@](=O)C(=O)/C=C/[C@@H](O)c1ccccc1

Atoms in the order of the SMILES: C25, S23, O10, C22, O24, C4, C7, C26, O12, C20, C11, C5, C17, C13, C3

H1: at (-0.131, -2.628, -0.619)
C2: at (-0.485, 0.102, -0.777)
P3: at (0.852, 0.687, 0.228)
H4: at (-0.128, 0.033, -1.806)
H5: at (-1.284, -1.603, 1.235)
H6: at (2.160, 2.313, -0.249)
H7: at (-2.393, -1.849, -0.881)
O8: at (0.152, 1.240, 1.551)
Si9: at (-1.097, -1.591, -0.227)
H10: at (-1.297, 0.830, -0.749)
O11: at (1.919, -0.271, 0.513)
H12: at (0.439, 0.729, 2.313)
O13: at (1.293, 2.008, -0.533)

Bonds of each atom but hydrogen, with their lengths:
C2: P3 1.772, H4 1.091, Si9 1.882, H10 1.091
P3: C2 1.772, O8 1.596, O11 1.462, O13 1.587
O8: P3 1.596, H12 0.961
Si9: H1 1.470, C2 1.882, H5 1.474, H7 1.474
O11: P3 1.462
O13: P3 1.587, H6 0.962

Double bond: P3=O11

SMILES: O=P(O)(O)C[SiH3]

Atoms in the order of the SMILES: O11, P3, O8, O13, C2, Si9